Molecules in contact (computed, gas phase, best geometry found, against the relaxed molecules far apart, ±0.1 kcal/mol)

pair	energy gained on contact (kcal/mol)	closest contact
N/C=C/C1CC1 with ethane, CC	2.4	H···H 2.62 Å
COC(=O)CN with chlorobenzene, Clc1ccccc1	4.6	N···H 2.61 Å
N=C(N)CCN with tetrahydrofuran, C1CCOC1	5.6	H···O 2.13 Å
ammonium, [NH4+] with chloromethane, CCl	13.1	H···Cl 2.12 Å